Calculated bonds broken and formed (isolated molecules, 298.15 K, bond dissociation enthalpies in kJ/mol, machine-learned potential, ±2 kJ/mol)

O=C(O)c1c[nH]c(S)n1 + CCl (chloromethane) → CS (methanethiol) + O=C(O)c1c[nH]c(Cl)n1: ΔH 9.5 kJ/mol
  broken: S-C in O=C(O)c1c[nH]c(S)n1 385.7, C-Cl in CCl (chloromethane) 349.7
  formed: S-C in CS (methanethiol) 311.1, C-Cl in O=C(O)c1c[nH]c(Cl)n1 414.8

C=CCOC(=N)Cc1ccc(N)cc1 + Br (hydrogen bromide) → C=CBr + COC(=N)Cc1ccc(N)cc1: ΔH 31.8 kJ/mol
  broken: C-C in C=CCOC(=N)Cc1ccc(N)cc1 415.3, Br-H in Br (hydrogen bromide) 364.7
  formed: C-Br in C=CBr 333.9, C-H in COC(=N)Cc1ccc(N)cc1 414.3

Cc1ccc2c(N(C)C)c[nH]c2c1 + OO (hydrogen peroxide) → O (water) + CN(C)c1c[nH]c2cc(CO)ccc12: ΔH -253.7 kJ/mol
  broken: H-C in Cc1ccc2c(N(C)C)c[nH]c2c1 370.5, O-O in OO (hydrogen peroxide) 209.5
  formed: H-O in O (water) 496.4, C-O in CN(C)c1c[nH]c2cc(CO)ccc12 337.3

NC1=CC1C(F)(F)F + F (hydrogen fluoride) → FC1=CC1C(F)(F)F + N (ammonia): ΔH 74.6 kJ/mol
  broken: C-N in NC1=CC1C(F)(F)F 447.4, F-H in F (hydrogen fluoride) 570.3
  formed: C-F in FC1=CC1C(F)(F)F 494.5, N-H in N (ammonia) 448.6